# Calculated bond dissociation enthalpies (gas phase, 298.15 K, some bonds left out, from a machine-learned potential, ±2 kJ/mol)

## CC(C)c1nccc(Br)n1

{"bond": "C-Br", "radicals_formed": "CC(C)c1n[c]ccn1 + bromine atom, [Br]", "bond_dissociation_enthalpy_kj_per_mol": 320.4}
{"bond": "C-C", "radicals_formed": "methyl radical, [CH3] + C[CH]c1nccc(Br)n1", "bond_dissociation_enthalpy_kj_per_mol": 325.1}
{"bond": "C-H", "radicals_formed": "C[C](C)c1nccc(Br)n1 + hydrogen atom, [H]", "bond_dissociation_enthalpy_kj_per_mol": 357.2}
{"bond": "C-C", "radicals_formed": "isopropyl radical, C[CH]C + Brc1ccn[c]n1", "bond_dissociation_enthalpy_kj_per_mol": 425.9}
{"bond": "C-H", "radicals_formed": "[CH2]C(C)c1nccc(Br)n1 + hydrogen atom, [H]", "bond_dissociation_enthalpy_kj_per_mol": 428.8}
{"bond": "C-H", "radicals_formed": "CC(C)c1n[c]cc(Br)n1 + hydrogen atom, [H]", "bond_dissociation_enthalpy_kj_per_mol": 447.0}
{"bond": "C-H", "radicals_formed": "CC(C)c1nc[c]c(Br)n1 + hydrogen atom, [H]", "bond_dissociation_enthalpy_kj_per_mol": 484.1}

## CCc1ccc2c(c1)NC(Br)C2

{"bond": "C-Br", "radicals_formed": "CCc1ccc2c(c1)N[CH]C2 + bromine atom, [Br]", "bond_dissociation_enthalpy_kj_per_mol": 279.7}
{"bond": "C-C", "radicals_formed": "methyl radical, [CH3] + [CH2]c1ccc2c(c1)NC(Br)C2", "bond_dissociation_enthalpy_kj_per_mol": 323.3}
{"bond": "C-H", "radicals_formed": "C[CH]c1ccc2c(c1)NC(Br)C2 + hydrogen atom, [H]", "bond_dissociation_enthalpy_kj_per_mol": 364.2}
{"bond": "N-H", "radicals_formed": "CCc1ccc2c(c1)[N]C(Br)C2 + hydrogen atom, [H]", "bond_dissociation_enthalpy_kj_per_mol": 369.6}
{"bond": "C-H", "radicals_formed": "CCc1ccc2c(c1)N[C](Br)C2 + hydrogen atom, [H]", "bond_dissociation_enthalpy_kj_per_mol": 395.8}
{"bond": "C-H", "radicals_formed": "[CH2]Cc1ccc2c(c1)NC(Br)C2 + hydrogen atom, [H]", "bond_dissociation_enthalpy_kj_per_mol": 425.2}
{"bond": "C-C", "radicals_formed": "ethyl radical, [CH2]C + BrC1Cc2cc[c]cc2N1", "bond_dissociation_enthalpy_kj_per_mol": 428.2}
{"bond": "C-H", "radicals_formed": "CCc1c[c]c2c(c1)NC(Br)C2 + hydrogen atom, [H]", "bond_dissociation_enthalpy_kj_per_mol": 472.3}
{"bond": "C-H", "radicals_formed": "CCc1[c]cc2c(c1)NC(Br)C2 + hydrogen atom, [H]", "bond_dissociation_enthalpy_kj_per_mol": 474.4}
{"bond": "C-H", "radicals_formed": "CCc1[c]c2c(cc1)CC(Br)N2 + hydrogen atom, [H]", "bond_dissociation_enthalpy_kj_per_mol": 476.1}

## O=C(O)OCc1ccccc1

{"bond": "C-O", "radicals_formed": "[O]C(=O)O + benzyl radical, [CH2]c1ccccc1", "bond_dissociation_enthalpy_kj_per_mol": 322.7}
{"bond": "C-H", "radicals_formed": "O=C(O)O[CH]c1ccccc1 + hydrogen atom, [H]", "bond_dissociation_enthalpy_kj_per_mol": 370.3}
{"bond": "C-O", "radicals_formed": "O=[C]O + [O]Cc1ccccc1", "bond_dissociation_enthalpy_kj_per_mol": 425.8}
{"bond": "C-C", "radicals_formed": "[CH2]OC(=O)O + phenyl radical, [c]1ccccc1", "bond_dissociation_enthalpy_kj_per_mol": 428.9}
{"bond": "O-H", "radicals_formed": "[O]C(=O)OCc1ccccc1 + hydrogen atom, [H]", "bond_dissociation_enthalpy_kj_per_mol": 460.6}
{"bond": "C-O", "radicals_formed": "O=[C]OCc1ccccc1 + hydroxyl radical, [OH]", "bond_dissociation_enthalpy_kj_per_mol": 466.5}
{"bond": "C-H", "radicals_formed": "O=C(O)OCc1cc[c]cc1 + hydrogen atom, [H]", "bond_dissociation_enthalpy_kj_per_mol": 472.0}
{"bond": "C-H", "radicals_formed": "O=C(O)OCc1c[c]ccc1 + hydrogen atom, [H]", "bond_dissociation_enthalpy_kj_per_mol": 472.0}
{"bond": "C-H", "radicals_formed": "O=C(O)OCc1[c]cccc1 + hydrogen atom, [H]", "bond_dissociation_enthalpy_kj_per_mol": 476.1}

## COc1ccnc(N(C)C)c1

{"bond": "C-O", "radicals_formed": "methyl radical, [CH3] + CN(C)c1cc([O])ccn1", "bond_dissociation_enthalpy_kj_per_mol": 299.3}
{"bond": "C-N", "radicals_formed": "C[N]c1cc(OC)ccn1 + methyl radical, [CH3]", "bond_dissociation_enthalpy_kj_per_mol": 309.7}
{"bond": "C-H", "radicals_formed": "[CH2]N(C)c1cc(OC)ccn1 + hydrogen atom, [H]", "bond_dissociation_enthalpy_kj_per_mol": 377.8}
{"bond": "C-N", "radicals_formed": "COc1c[c]ncc1 + C[N]C", "bond_dissociation_enthalpy_kj_per_mol": 400.6}
{"bond": "C-H", "radicals_formed": "[CH2]Oc1ccnc(N(C)C)c1 + hydrogen atom, [H]", "bond_dissociation_enthalpy_kj_per_mol": 410.2}
{"bond": "C-O", "radicals_formed": "methoxy radical, C[O] + CN(C)c1c[c]ccn1", "bond_dissociation_enthalpy_kj_per_mol": 430.2}
{"bond": "C-H", "radicals_formed": "COc1c[c]nc(N(C)C)c1 + hydrogen atom, [H]", "bond_dissociation_enthalpy_kj_per_mol": 445.2}
{"bond": "C-H", "radicals_formed": "COc1[c]c(N(C)C)ncc1 + hydrogen atom, [H]", "bond_dissociation_enthalpy_kj_per_mol": 465.4}
{"bond": "C-H", "radicals_formed": "COc1[c]cnc(N(C)C)c1 + hydrogen atom, [H]", "bond_dissociation_enthalpy_kj_per_mol": 479.3}